## Molecules in contact, calculated (isolated molecules, best geometry found, against the relaxed molecules far apart, machine-learned potential, ±0.1 kcal/mol)

{"pair": "CN(C)/C=C/Br with fluorobenzene (Fc1ccccc1)", "interaction_energy_kcal_per_mol": -4.7, "closest_contact": "H···H 2.95 Å"}